Reaction energies (calculated, isolated molecules, 298.15 K, ±1.1 kcal/mol)

| reaction | type | ΔH (kcal/mol) |
| --- | --- | --- |
| C=Cc1c(C)ccc(OCc2ccccc2S(C)(=O)=O)c1N + O → Cc1ccc(OCc2ccccc2S(C)(=O)=O)c(N)c1CCO | reverse of the loss of water | -8.7 |
| Cc1ccc(OCc2cc(Cl)ccc2S(C)(=O)=O)c(N)c1CCO + Cl → Cc1ccc(OCc2ccccc2S(C)(=O)=O)c(N)c1CCO + ClCl | reverse of the chlorination of the aromatic ring | 28.6 |
| Cc1ccc(S(N)(=O)=O)cc1O + O=C(O)O → Cc1ccc(S(=O)(=O)NC(=O)O)cc1O + O | reverse of the hydrolysis of the C(=O)-N bond | 0.0 |
| O=C(O)NS(=O)(=O)c1ccc(CCl)c(O)c1 + Cl → Cc1ccc(S(=O)(=O)NC(=O)O)cc1O + ClCl | reverse of the chlorination of a saturated carbon | 26.1 |
| Cc1c([N+](=O)[O-])cc(S(C)(=O)=O)c(C(N)=O)c1OC(F)(F)F + O → Cc1ccc(S(C)(=O)=O)c(C(N)=O)c1OC(F)(F)F + O[N+](=O)[O-] | reverse of the nitration of the aromatic ring with nitric acid | 23.6 |
| Cc1cc(Cl)c(S(C)(=O)=O)c(C(N)=O)c1OC(F)(F)F + Cl → Cc1ccc(S(C)(=O)=O)c(C(N)=O)c1OC(F)(F)F + ClCl | reverse of the chlorination of the aromatic ring | 21.8 |
| Cc1ccc(SCc2ccc(Cl)cc2)c(C=CS(C)(=O)=O)c1 + Cl → Cc1ccc(SCc2ccccc2)c(C=CS(C)(=O)=O)c1 + ClCl | reverse of the chlorination of the aromatic ring | 29.3 |
| Cc1ccc(SCc2ccccc2)c(CC(O)S(C)(=O)=O)c1 → Cc1ccc(SCc2ccccc2)c(C=CS(C)(=O)=O)c1 + O | reverse of the addition of water to the C=C bond | 10.1 |
| Cc1ccc2[nH]ccc2c1C + O=CNc1cccc2c1CCCN2 → Cc1ccc2[nH]ccc2c1C(=O)Nc1cccc2c1CCCN2 + C | reverse of the exchange of groups with methane | -8.7 |
| Cc1ccc2[nH]ccc2c1C(=O)Nc1cc([N+](=O)[O-])cc2c1CCCN2 + O → Cc1ccc2[nH]ccc2c1C(=O)Nc1cccc2c1CCCN2 + O[N+](=O)[O-] | reverse of the nitration of the aromatic ring with nitric acid | 31.4 |
| Cc1cc([N+](=O)[O-])c2c(C)snc2c1 + O → Cc1ccc2c(C)snc2c1 + O[N+](=O)[O-] | reverse of the nitration of the aromatic ring with nitric acid | 26.9 |
| Cc1ccc2c(C)snc2c1Cl + Cl → Cc1ccc2c(C)snc2c1 + ClCl | reverse of the chlorination of the aromatic ring | 28.3 |